## Computed bond strengths (isolated molecules, 298.15 K, machine-learned potential, ±1.8 kJ/mol)

### CC#CC(C)O

| bond | radicals formed | bond dissociation enthalpy (kJ/mol) |
| --- | --- | --- |
| C-C | [CH3] + [C]#CC(C)O | 525.9 |
| C-C | [C]#CC + C[CH]O | 497.2 |
| C-C | CC#C[CH]O + [CH3] | 316.7 |
| C-O | CC#C[CH]C + [OH] | 346.1 |
| C-H | [CH2]C#CC(C)O + [H] | 381.2 |
| C-H | CC#C[C](C)O + [H] | 347.0 |
| C-H | [CH2]C(O)C#CC + [H] | 432.5 |
| O-H | CC#CC(C)[O] + [H] | 449.1 |

### CSCC(C)C=O

| bond | radicals formed | bond dissociation enthalpy (kJ/mol) |
| --- | --- | --- |
| C-S | [CH3] + CC(C=O)C[S] | 306.1 |
| C-S | C[S] + [CH2]C(C)C=O | 304.0 |
| C-C | [CH2]SC + C[CH]C=O | 295.4 |
| C-C | CSC[CH]C=O + [CH3] | 333.3 |
| C-C | C[CH]CSC + [CH]=O | 336.0 |
| C-H | [CH2]SCC(C)C=O + [H] | 393.3 |
| C-H | CS[CH]C(C)C=O + [H] | 383.0 |
| C-H | CSC[C](C)C=O + [H] | 352.4 |
| C-H | [CH2]C(C=O)CSC + [H] | 426.3 |
| C-H | CSCC(C)[C]=O + [H] | 372.6 |

### N#CCOC(=O)NCN

| bond | radicals formed | bond dissociation enthalpy (kJ/mol) |
| --- | --- | --- |
| C-C | [C]#N + [CH2]OC(=O)NCN | 479.6 |
| C-O | [CH2]C#N + NCNC([O])=O | 324.4 |
| C-O | N#CC[O] + NCN[C]=O | 419.7 |
| C-N | N#CCO[C]=O + [NH]CN | 438.8 |
| C-N | N#CCOC([NH])=O + [CH2]N | 395.7 |
| C-N | [CH2]NC(=O)OCC#N + [NH2] | 352.4 |
| C-H | N#C[CH]OC(=O)NCN + [H] | 381.9 |
| N-H | N#CCOC(=O)[N]CN + [H] | 459.2 |
| C-H | N#CCOC(=O)N[CH]N + [H] | 395.5 |
| N-H | N#CCOC(=O)NC[NH] + [H] | 429.2 |

### O=CN1CCC(O)CC1

| bond | radicals formed | bond dissociation enthalpy (kJ/mol) |
| --- | --- | --- |
| C-N | [CH]=O + OC1CC[N]CC1 | 397.0 |
| C-O | O=CN1CC[CH]CC1 + [OH] | 400.3 |
| C-H | O=[C]N1CCC(O)CC1 + [H] | 393.8 |
| C-H | O=CN1[CH]CC(O)CC1 + [H] | 391.8 |
| C-H | O=CN1C[CH]C(O)CC1 + [H] | 424.0 |
| C-H | O=CN1CC[C](O)CC1 + [H] | 394.1 |
| O-H | [O]C1CCN(C=O)CC1 + [H] | 444.5 |

### ClC1CCC1

| bond | radicals formed | bond dissociation enthalpy (kJ/mol) |
| --- | --- | --- |
| C-Cl | [Cl] + [CH]1CCC1 | 365.0 |
| C-H | Cl[C]1CCC1 + [H] | 407.6 |
| C-H | ClC1[CH]CC1 + [H] | 420.5 |
| C-H | ClC1C[CH]C1 + [H] | 421.9 |

### CC1(N)NC1Cl

| bond | radicals formed | bond dissociation enthalpy (kJ/mol) |
| --- | --- | --- |
| C-C | [CH3] + N[C]1NC1Cl | 387.8 |
| C-N | C[C]1NC1Cl + [NH2] | 390.1 |
| C-Cl | CC1(N)[CH]N1 + [Cl] | 370.6 |
| C-H | [CH2]C1(N)NC1Cl + [H] | 419.1 |
| N-H | CC1([NH])NC1Cl + [H] | 407.0 |
| N-H | CC1(N)[N]C1Cl + [H] | 402.6 |
| C-H | CC1(N)N[C]1Cl + [H] | 420.2 |

### CSc1ncccc1F

| bond | radicals formed | bond dissociation enthalpy (kJ/mol) |
| --- | --- | --- |
| C-S | [CH3] + Fc1cccnc1[S] | 311.2 |
| C-S | C[S] + Fc1[c]nccc1 | 353.9 |
| C-F | CSc1[c]cccn1 + [F] | 523.7 |
| C-H | [CH2]Sc1ncccc1F + [H] | 397.3 |
| C-H | CSc1n[c]ccc1F + [H] | 454.9 |
| C-H | CSc1nc[c]cc1F + [H] | 477.1 |
| C-H | CSc1ncc[c]c1F + [H] | 480.2 |

### O=CC1CCCN1

| bond | radicals formed | bond dissociation enthalpy (kJ/mol) |
| --- | --- | --- |
| C-C | [CH]=O + [CH]1CCCN1 | 319.4 |
| C-H | O=[C]C1CCCN1 + [H] | 373.4 |
| C-H | O=C[C]1CCCN1 + [H] | 302.4 |
| C-H | O=CC1[CH]CCN1 + [H] | 408.1 |
| C-H | O=CC1C[CH]CN1 + [H] | 410.1 |
| C-H | O=CC1CC[CH]N1 + [H] | 384.9 |
| N-H | O=CC1CCC[N]1 + [H] | 391.5 |